Enthalpies of homolysis, computed (isolated molecules, 298.15 K, machine-learned potential, ±0.6 kcal/mol)

**C=CC1CCCCC1(C(=O)Nc1nsc(Br)n1)C(F)(F)F**

| bond | radicals formed | enthalpy of homolysis (kcal/mol) |
| --- | --- | --- |
| C-F | C=CC1CCCCC1([C](F)F)C(=O)Nc1nsc(Br)n1 + [F] (fluorine atom) | 125.3 |
| C-N | C=CC1CCCCC1(C([NH])=O)C(F)(F)F + Brc1n[c]ns1 | 113.4 |
| C-H | [CH]=CC1CCCCC1(C(=O)Nc1nsc(Br)n1)C(F)(F)F + [H] (hydrogen atom) | 111.7 |
| C-H | C=[C]C1CCCCC1(C(=O)Nc1nsc(Br)n1)C(F)(F)F + [H] (hydrogen atom) | 107.5 |
| N-H | C=CC1CCCCC1(C(=O)[N]c1nsc(Br)n1)C(F)(F)F + [H] (hydrogen atom) | 101.9 |
| C-H | C=CC1[CH]CCCC1(C(=O)Nc1nsc(Br)n1)C(F)(F)F + [H] (hydrogen atom) | 100.1 |
| C-H | C=CC1CC[CH]CC1(C(=O)Nc1nsc(Br)n1)C(F)(F)F + [H] (hydrogen atom) | 99.4 |
| C-H | C=CC1CCC[CH]C1(C(=O)Nc1nsc(Br)n1)C(F)(F)F + [H] (hydrogen atom) | 99.2 |
| C-H | C=CC1C[CH]CCC1(C(=O)Nc1nsc(Br)n1)C(F)(F)F + [H] (hydrogen atom) | 99.2 |
| C-C | [CH]=C (vinyl radical) + O=C(Nc1nsc(Br)n1)C1(C(F)(F)F)[CH]CCCC1 | 96.5 |
| C-C | C=CC1CCCC[C]1C(=O)Nc1nsc(Br)n1 + F[C](F)F | 88.1 |
| C-N | C=CC1CCCCC1([C]=O)C(F)(F)F + [NH]c1nsc(Br)n1 | 84.3 |
| C-H | C=C[C]1CCCCC1(C(=O)Nc1nsc(Br)n1)C(F)(F)F + [H] (hydrogen atom) | 83.5 |
| C-C | C=CC1CCCC[C]1C(F)(F)F + O=[C]Nc1nsc(Br)n1 | 81.3 |
| C-Br | C=CC1CCCCC1(C(=O)Nc1n[c]sn1)C(F)(F)F + [Br] (bromine atom) | 79.8 |

**O=Cc1cccc(S(=O)(=O)NCF)c1**

| bond | radicals formed | enthalpy of homolysis (kcal/mol) |
| --- | --- | --- |
| C-H | O=Cc1[c]ccc(S(=O)(=O)NCF)c1 + [H] (hydrogen atom) | 115.4 |
| C-H | O=Cc1[c]c(S(=O)(=O)NCF)ccc1 + [H] (hydrogen atom) | 115.2 |
| C-H | O=Cc1cc[c]c(S(=O)(=O)NCF)c1 + [H] (hydrogen atom) | 114.6 |
| C-H | O=Cc1c[c]cc(S(=O)(=O)NCF)c1 + [H] (hydrogen atom) | 113.5 |
| C-F | [CH2]NS(=O)(=O)c1cccc(C=O)c1 + [F] (fluorine atom) | 111.8 |
| N-H | O=Cc1cccc(S(=O)(=O)[N]CF)c1 + [H] (hydrogen atom) | 105.5 |
| C-H | O=Cc1cccc(S(=O)(=O)N[CH]F)c1 + [H] (hydrogen atom) | 100.3 |
| C-C | [CH]=O (formyl radical) + O=S(=O)(NCF)c1c[c]ccc1 | 98.7 |
| C-N | [NH]S(=O)(=O)c1cccc(C=O)c1 + [CH2]F | 98.2 |
| C-H | O=[C]c1cccc(S(=O)(=O)NCF)c1 + [H] (hydrogen atom) | 91.5 |
| C-S | O=Cc1c[c]ccc1 + O=[S](=O)NCF | 85.1 |
| N-S | O=Cc1cccc([S](=O)=O)c1 + [NH]CF | 74.3 |

**CC(CC(F)(F)F)S(C)(=O)=O**

| bond | radicals formed | enthalpy of homolysis (kcal/mol) |
| --- | --- | --- |
| C-F | CC(C[C](F)F)S(C)(=O)=O + [F] (fluorine atom) | 126.8 |
| C-H | [CH2]S(=O)(=O)C(C)CC(F)(F)F + [H] (hydrogen atom) | 104.3 |
| C-H | [CH2]C(CC(F)(F)F)S(C)(=O)=O + [H] (hydrogen atom) | 101.4 |
| C-H | CC([CH]C(F)(F)F)S(C)(=O)=O + [H] (hydrogen atom) | 100.3 |
| C-C | [CH2]C(C)S(C)(=O)=O + F[C](F)F | 98.2 |
| C-H | C[C](CC(F)(F)F)S(C)(=O)=O + [H] (hydrogen atom) | 96.3 |
| C-C | C[CH]S(C)(=O)=O + [CH2]C(F)(F)F | 90.8 |
| C-C | [CH3] (methyl radical) + CS(=O)(=O)[CH]CC(F)(F)F | 90.3 |
| C-S | CC(CC(F)(F)F)[S](=O)=O + [CH3] (methyl radical) | 71.9 |
| C-S | C[CH]CC(F)(F)F + C[S](=O)=O | 69.2 |